Bond strengths, computed (gas phase, 298.15 K, ±0.5 kcal/mol)

Sc1nc(-c2ccccc2)cs1

bond: radicals formed, bond dissociation enthalpy (kcal/mol)
C-C: Sc1n[c]cs1 + [c]1ccccc1 (phenyl radical), 121.5
C-H: Sc1nc(-c2ccccc2)[c]s1 + [H] (hydrogen atom), 118.0
C-H: Sc1nc(-c2cc[c]cc2)cs1 + [H] (hydrogen atom), 113.0
C-H: Sc1nc(-c2c[c]ccc2)cs1 + [H] (hydrogen atom), 112.6
C-H: Sc1nc(-c2[c]cccc2)cs1 + [H] (hydrogen atom), 112.0
C-S: [SH] (sulfanyl radical) + [c]1nc(-c2ccccc2)cs1, 86.7
S-H: [S]c1nc(-c2ccccc2)cs1 + [H] (hydrogen atom), 78.5

Sc1nc(Br)cs1

C-H: Sc1nc(Br)[c]s1 + [H] (hydrogen atom), 120.1
C-S: [SH] (sulfanyl radical) + Brc1cs[c]n1, 87.5
C-Br: Sc1n[c]cs1 + [Br] (bromine atom), 81.9
S-H: [S]c1nc(Br)cs1 + [H] (hydrogen atom), 79.2

Sc1nc(Cc2ccccc2)cs1

C-H: Sc1nc(Cc2ccccc2)[c]s1 + [H] (hydrogen atom), 119.2
C-H: Sc1nc(Cc2cc[c]cc2)cs1 + [H] (hydrogen atom), 112.9
C-H: Sc1nc(Cc2[c]cccc2)cs1 + [H] (hydrogen atom), 112.8
C-H: Sc1nc(Cc2c[c]ccc2)cs1 + [H] (hydrogen atom), 112.6
C-C: Sc1n[c]cs1 + [CH2]c1ccccc1 (benzyl radical), 95.1
C-C: [CH2]c1csc(S)n1 + [c]1ccccc1 (phenyl radical), 91.5
C-S: [SH] (sulfanyl radical) + [c]1nc(Cc2ccccc2)cs1, 86.6
C-H: Sc1nc([CH]c2ccccc2)cs1 + [H] (hydrogen atom), 81.8
S-H: [S]c1nc(Cc2ccccc2)cs1 + [H] (hydrogen atom), 78.8

Sc1nc(Cl)cs1

C-H: Sc1nc(Cl)[c]s1 + [H] (hydrogen atom), 120.3
C-Cl: Sc1n[c]cs1 + [Cl] (chlorine atom), 96.8
C-S: [SH] (sulfanyl radical) + Clc1cs[c]n1, 87.4
S-H: [S]c1nc(Cl)cs1 + [H] (hydrogen atom), 79.1

c1ccc(-c2cscn2)cc1

C-C: [c]1ccccc1 (phenyl radical) + [c]1cscn1, 121.3
C-H: [c]1scnc1-c1ccccc1 + [H] (hydrogen atom), 118.1
C-H: [c]1ccc(-c2cscn2)cc1 + [H] (hydrogen atom), 112.9
C-H: [c]1cccc(-c2cscn2)c1 + [H] (hydrogen atom), 112.6
C-H: [c]1ccccc1-c1cscn1 + [H] (hydrogen atom), 111.9
C-H: [c]1nc(-c2ccccc2)cs1 + [H] (hydrogen atom), 111.4

c1ccc(-c2nc(C3CC3)cs2)cc1

C-C: [c]1ccccc1 (phenyl radical) + [c]1nc(C2CC2)cs1, 119.4
C-H: [c]1sc(-c2ccccc2)nc1C1CC1 + [H] (hydrogen atom), 118.6
C-C: [c]1csc(-c2ccccc2)n1 + [CH]1CC1, 116.9
C-H: [c]1ccc(-c2nc(C3CC3)cs2)cc1 + [H] (hydrogen atom), 113.0
C-H: [c]1cccc(-c2nc(C3CC3)cs2)c1 + [H] (hydrogen atom), 112.9
C-H: [c]1ccccc1-c1nc(C2CC2)cs1 + [H] (hydrogen atom), 112.4
C-H: [CH]1CC1c1csc(-c2ccccc2)n1 + [H] (hydrogen atom), 108.8
C-H: c1ccc(-c2nc([C]3CC3)cs2)cc1 + [H] (hydrogen atom), 100.5

c1ccc(-c2nccs2)cc1

C-C: [c]1ccccc1 (phenyl radical) + [c]1nccs1, 119.4
C-H: [c]1cnc(-c2ccccc2)s1 + [H] (hydrogen atom), 118.6
C-H: [c]1csc(-c2ccccc2)n1 + [H] (hydrogen atom), 114.3
C-H: [c]1ccc(-c2nccs2)cc1 + [H] (hydrogen atom), 113.0
C-H: [c]1cccc(-c2nccs2)c1 + [H] (hydrogen atom), 113.0
C-H: [c]1ccccc1-c1nccs1 + [H] (hydrogen atom), 112.4

c1ccc(Cc2cscn2)cc1

C-H: [c]1scnc1Cc1ccccc1 + [H] (hydrogen atom), 118.7
C-H: [c]1ccc(Cc2cscn2)cc1 + [H] (hydrogen atom), 112.8
C-H: [c]1cccc(Cc2cscn2)c1 + [H] (hydrogen atom), 112.4
C-H: [c]1ccccc1Cc1cscn1 + [H] (hydrogen atom), 112.4
C-H: [c]1nc(Cc2ccccc2)cs1 + [H] (hydrogen atom), 110.3
C-C: [CH2]c1ccccc1 (benzyl radical) + [c]1cscn1, 93.8
C-C: [c]1ccccc1 (phenyl radical) + [CH2]c1cscn1, 91.2
C-H: [CH](c1ccccc1)c1cscn1 + [H] (hydrogen atom), 81.2